## Bonds broken and formed, calculated (gas phase, 298.15 K, bond dissociation enthalpies in kcal/mol, from a machine-learned potential, ±0.6 kcal/mol)

CC(C)(C)c1ccc2cc(CN)oc2c1 + Cl (hydrogen chloride) → CC(C)(C)c1cc2oc(CN)cc2cc1Cl + [H][H] (hydrogen); broken C-H in CC(C)(C)c1ccc2cc(CN)oc2c1 111.8, Cl-H in Cl (hydrogen chloride) 103.0; formed C-Cl in CC(C)(C)c1cc2oc(CN)cc2cc1Cl 91.8, H-H in [H][H] (hydrogen) 104.1; ΔH 214.8 - 195.9 = 18.9 kcal/mol